Bond dissociation enthalpies of C=CCCC(O)(F)C#N (computed, isolated molecules, 298.15 K, machine-learned potential, ±2 kJ/mol)

bond: radicals formed | bond dissociation enthalpy (kJ/mol)
C-C: C=CCC[C](O)F + [C]#N | 470.7
C-H: [CH]=CCCC(O)(F)C#N + [H] (hydrogen atom) | 467.5
O-H: C=CCCC([O])(F)C#N + [H] (hydrogen atom) | 459.2
C-H: C=[C]CCC(O)(F)C#N + [H] (hydrogen atom) | 453.3
C-F: C=CCC[C](O)C#N + [F] (fluorine atom) | 439.7
C-H: C=CC[CH]C(O)(F)C#N + [H] (hydrogen atom) | 424.9
C-C: [CH]=C (vinyl radical) + [CH2]CC(O)(F)C#N | 421.2
C-O: C=CCC[C](F)C#N + [OH] (hydroxyl radical) | 394.1
C-C: [CH2]CC=C + N#C[C](O)F | 373.4
C-H: C=C[CH]CC(O)(F)C#N + [H] (hydrogen atom) | 359.0
C-C: [CH2]C=C (allyl radical) + [CH2]C(O)(F)C#N | 327.1